Effects of one substituent (computed, isolated molecules, 298.15 K, from a machine-learned potential, ±0.5 kcal/mol)

Bond dissociation enthalpy:

substituent: molecule; product; bond dissociation enthalpy (kcal/mol)
- hydroxy: O=CN(CO)CBr; O=C[N]CBr + [CH2]O; 98.6
- 4-aminophenyl: Nc1ccc(CN(C=O)CBr)cc1; [CH2]c1ccc(N)cc1 + O=C[N]CBr; 86.8
- benzyl: O=CN(CBr)CCc1ccccc1; O=C[N]CBr + [CH2]Cc1ccccc1; 100.8
- 4-pyridyl: O=CN(CBr)Cc1ccncc1; O=C[N]CBr + [CH2]c1ccncc1; 86.9
- H: CN(C=O)CBr; [CH3] + O=C[N]CBr; 97.5
- mercapto: O=CN(CS)CBr; O=C[N]CBr + [CH2]S; 92.0
- 2-thienyl: O=CN(CBr)Cc1cccs1; O=C[N]CBr + [CH2]c1cccs1; 84.1
- trifluoromethoxy: O=CN(CBr)COC(F)(F)F; O=C[N]CBr + [CH2]OC(F)(F)F; 98.6

Proton affinity:

substituent: molecule; product; proton affinity (kcal/mol)
- 4-aminophenyl: Nc1ccc(COCOCC(F)F)cc1; Nc1ccc(C[OH+]COCC(F)F)cc1; 206.8
- methylsulfonyl: CS(=O)(=O)COCOCC(F)F; CS(=O)(=O)C[OH+]COCC(F)F; 189.1
- phenoxy: FC(F)COCOCOc1ccccc1; FC(F)COC[OH+]COc1ccccc1; 194.3
- vinyl: C=CCOCOCC(F)F; C=CC[OH+]COCC(F)F; 197.8
- H: COCOCC(F)F; C[OH+]COCC(F)F; 196.0
- mercapto: FC(F)COCOCS; FC(F)COC[OH+]CS; 194.9
- cyclobutyl: FC(F)COCOCC1CCC1; FC(F)COC[OH+]CC1CCC1; 199.1